## Deprotonation enthalpies, calculated (gas phase, 298.15 K, machine-learned potential, ±0.018 eV)

### NS(=O)(=O)CBr

| ion formed | atom | deprotonation enthalpy (eV) |
| --- | --- | --- |
| [NH-]S(=O)(=O)CBr | N | 14.609 |
| NS(=O)(=O)[CH-]Br | C | 15.435 |

### CN(C)C=NO

| ion formed | atom | deprotonation enthalpy (eV) |
| --- | --- | --- |
| CN(C)C=N[O-] | O | 15.997 |